Enthalpies of isomers (computed, isolated molecules, 298.15 K):

C5H11NO (±0.007 eV)

isomer               ΔH relative to the lowest isomer listed (eV)
N[C@@H]1CCC[C@H]1O   0.064
N[C@@H]1CCC[C@@H]1O  0.000

C16H25NO (±0.012 eV)

isomer                               ΔH relative to the lowest isomer listed (eV)
Nc1ccc(CCC[C@@]23CCCC[C@H]2CCC3)o1   0.039
Nc1ccc(CCC[C@@]23CCCC[C@@H]2CCC3)o1  0.000

C9H13NSi (±0.009 eV)

isomer                     ΔH relative to the lowest isomer listed (eV)
C/C([SiH3])=C/c1ccc(N)cc1  0.010
C/C([SiH3])=C\c1ccc(N)cc1  0.000

C13H20N2O2SSi (±0.04 eV)

isomer                                            ΔH relative to the lowest isomer listed (eV)
C[C@@](C#N)(C[Si](C)(C)C)c1ncccc1S(C)(=O)=O       0.823
C[Si](C)(C)[C@@H]1S[C@H](C(=O)Oc2cccnc2)C[C@H]1N  0.000

C13H24BrF3N2O3S2 (±0.015 eV)

isomer                                                                     ΔH relative to the lowest isomer listed (eV)
CN(C)[C@@H](N)[C@@]1(Br)CC[C@H](CO)[C@@](S)(C(F)(F)F)[C@H](S(C)(=O)=O)C1   0.047
CN(C)[C@@H](N)[C@@]1(Br)CC[C@H](CO)[C@@](S)(C(F)(F)F)[C@@H](S(C)(=O)=O)C1  0.043
CN(C)[C@@H](N)[C@@]1(Br)CC[C@@H](CO)[C@@](S)(C(F)(F)F)[C@H](S(C)(=O)=O)C1  0.002
CN(C)[C@@H](N)[C@]1(Br)CC[C@@H](CO)[C@](S)(C(F)(F)F)[C@H](S(C)(=O)=O)C1    0.000

C15H15FN4O2S (±0.04 eV)

isomer                                    ΔH relative to the lowest isomer listed (eV)
C=C(/C=N/O)c1ccc(CCCc2nnsc2F)c(/C=N/O)c1  0.287
COc1noc(NN)c1/C(C#CSC)=C(/N)c1cccc(F)c1   0.000

C12H11F3O (±0.011 eV)

isomer                          ΔH relative to the lowest isomer listed (eV)
Cc1ccc(CC(=O)/C=C\C(F)(F)F)cc1  0.209
Cc1ccc(CC(=O)/C=C/C(F)(F)F)cc1  0.000

C6H11N (±0.014 eV)

isomer                ΔH relative to the lowest isomer listed (eV)
C1C[C@H]2CNC[C@@H]12  0.146
C=C[C@@H]1CCCN1       0.000